Tautomeric equilibria (computed, gas phase, 298.15 K, machine-learned potential, ±1.7 kJ/mol)

tautomer A: tautomer B, ΔH (A to B) (kJ/mol), ΔG (A to B) (kJ/mol)
- COCC=C(O)C=[N+]=[N-]: COCCC(=O)C=[N+]=[N-], -46, -45
- C#CC=C(O)CC=CC: C#CCC(=O)C=CCC, -15, -16
- C#CCC(=O)CC=CC: C#CCC(=O)C=CCC, -5, -4
- C#CCC(O)=CC=CC: C#CCC(=O)C=CCC, -28, -29
- C#CC=C(O)C=CCC: C#CCC(=O)C=CCC, -4, -6
- S=C1CC=C(Cl)O1: Sc1ccc(Cl)o1, -19, -21
- N=CNO: NC=NO, -41, -43
- NCN=O: NC=NO, -92, -90
- CC(O)=NC(C)(N)O: CC(=O)NC(C)(N)O, -44, -46
- C=C(O)NC(C)(N)O: CC(=O)NC(C)(N)O, -112, -116
- C=C(O)OC=C(O)CN: CC(=O)OCC(=O)CN, -149, -153
- CC(=O)OCC(O)=CN: CC(=O)OCC(=O)CN, -28, -28
- C=C(O)OCC(O)=CN: CC(=O)OCC(=O)CN, -133, -136
- CC(=O)OCC(O)C=N: CC(=O)OCC(=O)CN, -23, -27
- CC(O)=NCC=NCN: CC(=O)NCC=NCN, -54, -59
- C=C(O)NCC=NCN: CC(=O)NCC=NCN, -111, -115
- CNC(O)=NCS: CNC(=O)NCS, -65, -67
- CN=C(O)NCS: CNC(=O)NCS, -70, -72
- CC#CC=CCC=O: CC#CC=CC=CO, 12, 14
- CC#CC=C(O)N=[N+]=[N-]: CC#CCC(=O)N=[N+]=[N-], -47, -48
- CCCSC(O)=CF: CCCSC(=O)CF, -84, -84
- OC(O)=Nc1nnno1: O=C(O)Nc1nnno1, -27, -29
- O=C(O)N=c1nn[nH]o1: O=C(O)Nc1nnno1, -142, -140
- O=C(O)N=c1[nH]nno1: O=C(O)Nc1nnno1, -26, -27